Proton affinities, calculated (gas phase, 298.15 K, from a machine-learned potential, ±2 kJ/mol)

CC(C)(C)c1cnc(C(C)(C)C)cn1

ion formed: atom | proton affinity (kJ/mol)
CC(C)(C)c1c[nH+]c(C(C)(C)C)cn1: N | 935

CC(C)(C)c1cnc(C(F)(F)F)cn1

CC(C)(C)c1cnc(C(F)(F)F)c[nH+]1: N | 881
CC(C)(C)c1c[nH+]c(C(F)(F)F)cn1: N | 866

CC(C)(C)c1cnc(C=O)cn1

CC(C)(C)c1cnc(C=O)c[nH+]1: N | 894
CC(C)(C)c1c[nH+]c(C=O)cn1: N | 891
CC(C)(C)c1cnc(C=[OH+])cn1: O | 837

CC(C)(C)c1cnc(CN)cn1

CC(C)(C)c1c[nH+]c(CN)cn1: N | 959
CC(C)(C)c1cnc(CN)c[nH+]1: N | 943
CC(C)(C)c1cnc(C[NH3+])cn1: N | 941

CC(C)(C)c1cnc(Cc2ccccc2)cn1

CC(C)(C)c1c[nH+]c(Cc2ccccc2)cn1: N | 948
CC(C)(C)c1cnc(Cc2ccccc2)c[nH+]1: N | 940

CC(C)(C)c1cnc(N)cn1

CC(C)(C)c1cnc(N)c[nH+]1: N | 940
CC(C)(C)c1c[nH+]c(N)cn1: N | 926
CC(C)(C)c1cnc([NH3+])cn1: N | 859

CC(C)(C)c1cnc(O)cn1

CC(C)(C)c1cnc(O)c[nH+]1: N | 915
CC(C)(C)c1c[nH+]c(O)cn1: N | 891
CC(C)(C)c1cnc([OH2+])cn1: O | 722

CC(C)(C)c1cnc(S(C)(=O)=O)cn1

CC(C)(C)c1cnc(S(C)(=O)=O)c[nH+]1: N | 887
CC(C)(C)c1c[nH+]c(S(C)(=O)=O)cn1: N | 882
CC(C)(C)c1cnc(S(C)(=O)=[OH+])cn1: O | 831